Conformers, calculated (isolated molecules, atoms numbered as in the SMILES, hydrogens last, from a machine-learned potential, ±0.1 kcal/mol):

CC(=O)N1CC[C@H](C)CC1=O:

conformer,shape,ΔE (kcal/mol)
1,C1-C2-N4-C5 173°,0.00
2,C1-C2-N4-C5 -173°,0.87
3,C1-C2-N4-C5 -177°,1.32

C(=N\c1ccccc1Oc1nnno1)/c1ncccn1:

conformer,shape,ΔE (kcal/mol)
1,C1-N2-C3-C4 -40°; C7-C8-O9-C10 126°; C8-O9-C10-N11 -20°; N2-C1-C15-N16 -171°,0.00
2,C1-N2-C3-C4 -35°; C7-C8-O9-C10 -121°; C8-O9-C10-N11 27°; N2-C1-C15-N16 1°,0.73
3,C1-N2-C3-C4 -38°; C7-C8-O9-C10 -119°; C8-O9-C10-N11 24°; N2-C1-C15-N16 -1°,0.74
4,C1-N2-C3-C4 -35°; C7-C8-O9-C10 135°; C8-O9-C10-N11 157°; N2-C1-C15-N16 -172°,1.49

NC(=O)[C@H]1C[C@](C(F)(F)F)(C(F)(F)Cl)C[C@@H]1OC/C=N\O:

conformer,shape,ΔE (kcal/mol)
1,H22-N1-C2-O3 -6°; N1-C2-C4-C5 -176°; C5-C6-C7-F8 64°; C5-C6-C11-F12 -172°; C15-C16-O17-C18 70°; hydrogen bond N1-H···O17 2.16 Å,0.00
2,H22-N1-C2-O3 -167°; N1-C2-C4-C5 -178°; C5-C6-C7-F8 67°; C5-C6-C11-F12 -53°; C15-C16-O17-C18 73°; hydrogen bond N1-H···O17 2.18 Å,0.03
3,H22-N1-C2-O3 -168°; N1-C2-C4-C5 -176°; C5-C6-C7-F8 -56°; C5-C6-C11-F12 66°; C15-C16-O17-C18 72°; hydrogen bond N1-H···O17 2.16 Å,0.09
4,H22-N1-C2-O3 -169°; N1-C2-C4-C5 -176°; C5-C6-C7-F8 -174°; C5-C6-C11-F12 -169°; C15-C16-O17-C18 70°; hydrogen bond N1-H···O17 2.16 Å,0.26
5,H22-N1-C2-O3 -7°; N1-C2-C4-C5 -178°; C5-C6-C7-F8 63°; C5-C6-C11-F12 66°; C15-C16-O17-C18 73°; hydrogen bond N1-H···O17 2.16 Å,0.96

NC(=O)[C@H]1C[C@@](C(F)(F)F)(C(F)(F)Cl)C[C@H]1OC/C=N/O:

conformer,shape,ΔE (kcal/mol)
1,H22-N1-C2-O3 -157°; N1-C2-C4-C5 -151°; C5-C6-C7-F8 -166°; C5-C6-C11-F12 64°; C15-C16-O17-C18 -74°; hydrogen bond N1-H···N20 2.13 Å,0.00
2,H22-N1-C2-O3 -10°; N1-C2-C4-C5 -156°; C5-C6-C7-F8 -170°; C5-C6-C11-F12 -174°; C15-C16-O17-C18 -74°; hydrogen bond N1-H···N20 2.13 Å,0.17
3,H22-N1-C2-O3 166°; N1-C2-C4-C5 -71°; C5-C6-C7-F8 -51°; C5-C6-C11-F12 68°; C15-C16-O17-C18 -75°; hydrogen bond N1-H···O17 2.00 Å,1.20
4,H22-N1-C2-O3 169°; N1-C2-C4-C5 -77°; C5-C6-C7-F8 68°; C5-C6-C11-F12 68°; C15-C16-O17-C18 -75°; hydrogen bond N1-H···O17 1.98 Å,1.29
5,H22-N1-C2-O3 6°; N1-C2-C4-C5 -73°; C5-C6-C7-F8 -170°; C5-C6-C11-F12 -176°; C15-C16-O17-C18 -73°; hydrogen bond N1-H···O17 2.00 Å,1.38

N/C(O)=C\C(=O)Cc1ccc(C(F)(F)F)cc1:

conformer,shape,ΔE (kcal/mol)
1,H18-N1-C2-O3 1°; N1-C2-O3-H20 180°; C2-C4-C5-O6 -1°; C4-C5-C7-C8 18°; C5-C7-C8-C9 82°; hydrogen bond N1-H···O6 1.84 Å,0.00
2,H18-N1-C2-O3 -1°; N1-C2-O3-H20 180°; C2-C4-C5-O6 1°; C4-C5-C7-C8 89°; C5-C7-C8-C9 -113°; hydrogen bond N1-H···O6 1.85 Å,0.01
3,H18-N1-C2-O3 179°; N1-C2-O3-H20 -178°; C2-C4-C5-O6 0°; C4-C5-C7-C8 -61°; C5-C7-C8-C9 115°; hydrogen bond N1-H···O6 1.86 Å,0.26
4,H18-N1-C2-O3 -1°; N1-C2-O3-H20 -179°; C2-C4-C5-O6 0°; C4-C5-C7-C8 -179°; C5-C7-C8-C9 71°; hydrogen bond N1-H···O6 1.87 Å,1.13

O/N=C(/O[C@]12CCO[C@H]1CNC2)c1ccccc1:

conformer,shape,ΔE (kcal/mol)
1,H19-O1-N2-C3 175°; N2-C3-O4-C5 4°; C3-O4-C5-C6 -73°; N2-C3-C13-C14 37°,0.00
2,H19-O1-N2-C3 174°; N2-C3-O4-C5 4°; C3-O4-C5-C6 -70°; N2-C3-C13-C14 -143°,1.75
3,H19-O1-N2-C3 -176°; N2-C3-O4-C5 -3°; C3-O4-C5-C6 -67°; N2-C3-C13-C14 143°,1.82
4,H19-O1-N2-C3 175°; N2-C3-O4-C5 6°; C3-O4-C5-C6 171°; N2-C3-C13-C14 -141°; hydrogen bond N11-H···N2 2.25 Å,3.27
5,H19-O1-N2-C3 175°; N2-C3-O4-C5 7°; C3-O4-C5-C6 172°; N2-C3-C13-C14 -139°,3.61